**Calculated molecules in contact (isolated molecules, best geometry found, against the relaxed molecules far apart, machine-learned potential, ±0.1 kcal/mol)**

| pair | energy gained on contact (kcal/mol) | closest contact |
| --- | --- | --- |
| O=C([SiH3])C[SiH3] with CO | 7.4 | O···H 1.92 Å |
| O=C(F)CCCl with COC=O | 4.6 | O···H 2.48 Å |
| CC[C@@H](N)O with CF | 3.9 | H···F 2.22 Å |
| O=C(Cl)C[SiH3] with CC | 2.4 | H···H 2.76 Å |
| C[C@@H]([SiH3])C=O with CS | 4.2 | O···H 2.42 Å |
| C=C with CC(C)(C)C | 1.4 | H···H 2.45 Å |
| O=CCF with c1ccncc1 | 6.1 | O···H 2.59 Å |
| c1ccoc1 with O=c1cc[nH]c(=O)[nH]1 | 6.5 | O···H 1.93 Å |